# Conformers (calculated, gas phase, atoms numbered as in the SMILES, hydrogens last, ±0.004 eV)

## C=C[C@H]([SiH3])N/C=C\C#N

conformer	shape	energy above the lowest (eV)
1	C1-C2-C3-Si4 116°; C2-C3-N5-C6 -75°; C3-N5-C6-C7 161°	0.000
2	C1-C2-C3-Si4 -109°; C2-C3-N5-C6 -67°; C3-N5-C6-C7 162°	0.056
3	C1-C2-C3-Si4 -106°; C2-C3-N5-C6 -63°; C3-N5-C6-C7 170°	0.057
4	C1-C2-C3-Si4 108°; C2-C3-N5-C6 -71°; C3-N5-C6-C7 -11°	0.059
5	C1-C2-C3-Si4 123°; C2-C3-N5-C6 -157°; C3-N5-C6-C7 9°	0.094

## CC(C)(C)c1ccc(C(=O)O)nc1

conformer	shape	energy above the lowest (eV)
1	C1-C2-C5-C6 180°; C7-C8-C9-O10 0°; C8-C9-O11-H25 0°; hydrogen bond O11-H···N12 1.98 Å	0.000
2	C1-C2-C5-C6 -120°; C7-C8-C9-O10 0°; C8-C9-O11-H25 0°; hydrogen bond O11-H···N12 1.98 Å	0.002
3	C1-C2-C5-C6 0°; C7-C8-C9-O10 0°; C8-C9-O11-H25 180°	0.169
4	C1-C2-C5-C6 0°; C7-C8-C9-O10 -180°; C8-C9-O11-H25 180°	0.223

## CCc1cc2ccc(CO)cc2o1

conformer	shape	energy above the lowest (eV)
1	C1-C2-C3-C4 0°; C7-C8-C9-O10 60°; C8-C9-O10-H24 51°	0.000
2	C1-C2-C3-C4 -117°; C7-C8-C9-O10 -58°; C8-C9-O10-H24 -51°	0.005
3	C1-C2-C3-C4 117°; C7-C8-C9-O10 -61°; C8-C9-O10-H24 -50°	0.005
4	C1-C2-C3-C4 -118°; C7-C8-C9-O10 164°; C8-C9-O10-H24 174°	0.048
5	C1-C2-C3-C4 -116°; C7-C8-C9-O10 -33°; C8-C9-O10-H24 172°	0.065

## CCC/C=N/O

conformer	shape	energy above the lowest (eV)
1	C1-C2-C3-C4 -178°; C2-C3-C4-N5 -115°; C4-N5-O6-H15 -180°	0.000
2	C1-C2-C3-C4 65°; C2-C3-C4-N5 -118°; C4-N5-O6-H15 -180°	0.001
3	C1-C2-C3-C4 -180°; C2-C3-C4-N5 -1°; C4-N5-O6-H15 180°	0.012
4	C1-C2-C3-C4 63°; C2-C3-C4-N5 114°; C4-N5-O6-H15 -179°	0.026
5	C1-C2-C3-C4 71°; C2-C3-C4-N5 9°; C4-N5-O6-H15 -180°	0.032

## CCC/C=N\O

conformer	shape	energy above the lowest (eV)
1	C1-C2-C3-C4 -180°; C2-C3-C4-N5 84°; C4-N5-O6-H15 179°	0.000
2	C1-C2-C3-C4 67°; C2-C3-C4-N5 -107°; C4-N5-O6-H15 -178°	0.004
3	C1-C2-C3-C4 61°; C2-C3-C4-N5 81°; C4-N5-O6-H15 179°	0.014

## O=C(O)[C@H](NCO)c1ccco1

conformer	shape	energy above the lowest (eV)
1	O1-C2-O3-H13 2°; O1-C2-C4-N5 25°; C2-C4-N5-C6 -173°; C4-N5-C6-O7 -73°; N5-C6-O7-H18 -53°	0.000
2	O1-C2-O3-H13 1°; O1-C2-C4-N5 5°; C2-C4-N5-C6 57°; C4-N5-C6-O7 -95°; N5-C6-O7-H18 53°; hydrogen bond O7-H···O1 1.91 Å	0.005
3	O1-C2-O3-H13 -178°; O1-C2-C4-N5 163°; C2-C4-N5-C6 156°; C4-N5-C6-O7 -72°; N5-C6-O7-H18 -61°; hydrogen bond O3-H···N5 1.94 Å	0.020
4	O1-C2-O3-H13 178°; O1-C2-C4-N5 -158°; C2-C4-N5-C6 84°; C4-N5-C6-O7 62°; N5-C6-O7-H18 -170°; hydrogen bond O3-H···N5 1.98 Å	0.042
5	O1-C2-O3-H13 0°; O1-C2-C4-N5 -138°; C2-C4-N5-C6 174°; C4-N5-C6-O7 -75°; N5-C6-O7-H18 -52°	0.054